**Electron affinities of radicals, calculated (isolated molecules, 298.15 K, ±2 kJ/mol)**

| radical | anion | electron affinity (kJ/mol) |
| --- | --- | --- |
| COc1noc([S])n1 | COc1noc([S-])n1 | 326 |
| C=CC(N=C=O)B([O])O | C=CC(N=C=O)B([O-])O | 360 |
| [CH2]C(=O)c1ccc(-c2ccccc2)nc1 | [CH2-]C(=O)c1ccc(-c2ccccc2)nc1 | 225 |
| CCOC1CSC([S])C1 | CCOC1CSC([S-])C1 | 218 |
| O=[N+]([O-])C1=C[N]C=C1 | O=[N+]([O-])c1cc[n-]c1 | 325 |
| CC(C)CC([O])(O)c1cccs1 | CC(C)CC([O-])(O)c1cccs1 | 286 |
| COc1cccc(C(=O)OC[S])c1 | COc1cccc(C(=O)OC[S-])c1 | 245 |